## Enthalpies of isomers, calculated (gas phase, 298.15 K)

### C5H6FN (±0.7 kJ/mol)

isomer: enthalpy above the lowest of these (kJ/mol)
N#CC/C=C\CF: 13.9
N#CC/C=C/CF: 0.0

### C10H19N7OS2 (±1.3 kJ/mol)

CN[C@]1(C)SSC[C@]1(CCO)NC/N=N\c1cnn[nH]1: 42.2
CN[C@]1(C)SSC[C@]1(CCO)NC/N=N/c1cnn[nH]1: 22.0
CN[C@]1(C)SSC[C@@]1(CCO)NC/N=N/c1cnn[nH]1: 0.0

### C5H7FO2 (±0.8 kJ/mol)

C#CC[C@H](O)[C@H](O)F: 3.1
C#CC[C@H](O)[C@@H](O)F: 0.0

### C7H11BrO2 (±0.8 kJ/mol)

C=CO[C@H](/C=C/Br)CCO: 6.4
C=CO[C@H](/C=C\Br)CCO: 0.0

### C9H17F3N2O (±1 kJ/mol)

CCOCN[C@H]1C[C@@H](C(F)(F)F)CN1C: 0.4
CCOCN[C@H]1C[C@H](C(F)(F)F)CN1C: 0.0

### C11H13NO3 (±1 kJ/mol)

Cc1ccc(/C(CCC(=O)O)=N\O)cc1: 6.2
Cc1ccc(/C(CCC(=O)O)=N/O)cc1: 0.0

### C12H19N (±2 kJ/mol)

CCc1cccc(CCN(C)C)c1: 56.2
CC(C)CCc1cccc(CN)c1: 8.6
CC(C)(C)c1cccc(CCN)c1: 0.0

### C15H24N3O3PS (±1.4 kJ/mol)

C[C@H]1CN[C@@H]([P@](C)CC(=O)NCCO)O[C@H]1Sc1cccnc1: 18.8
C[C@H]1CN[C@H]([P@@](C)CC(=O)NCCO)O[C@@H]1Sc1cccnc1: 12.2
C[C@H]1CN[C@H]([P@@](C)CC(=O)NCCO)O[C@H]1Sc1cccnc1: 8.1
C[C@H]1CN[C@H]([P@](C)CC(=O)NCCO)O[C@H]1Sc1cccnc1: 0.0